## Conformers, calculated (isolated molecules, atoms numbered as in the SMILES, hydrogens last, ±0.4 kJ/mol)

### OC[C@H]1CO[C@H](F)C1

conformer: shape | relative energy (kJ/mol)
1: H9-O1-C2-C3 46°; O1-C2-C3-C4 -64°; hydrogen bond O1-H···O5 2.20 Å | 0.0
2: H9-O1-C2-C3 179°; O1-C2-C3-C4 -61° | 1.1
3: H9-O1-C2-C3 179°; O1-C2-C3-C4 61° | 1.2
4: H9-O1-C2-C3 177°; O1-C2-C3-C4 -176° | 2.3
5: H9-O1-C2-C3 -66°; O1-C2-C3-C4 -178° | 3.2

### OC[C@H]1CO[C@@H](F)C1

1: H9-O1-C2-C3 -170°; O1-C2-C3-C4 65° | 0.0
2: H9-O1-C2-C3 -44°; O1-C2-C3-C4 -47° | 0.1
3: H9-O1-C2-C3 173°; O1-C2-C3-C4 178° | 0.8
4: H9-O1-C2-C3 87°; O1-C2-C3-C4 -172° | 3.2
5: H9-O1-C2-C3 28°; O1-C2-C3-C4 -73° | 3.3

### OO[C@H]1C[C@H](Cl)CO1

1: H9-O1-O2-C3 70°; O1-O2-C3-C4 177° | 0.0
2: H9-O1-O2-C3 71°; O1-O2-C3-C4 180° | 2.6
3: H9-O1-O2-C3 -94°; O1-O2-C3-C4 -59° | 4.2
4: H9-O1-O2-C3 -92°; O1-O2-C3-C4 -54° | 4.5
5: H9-O1-O2-C3 -123°; O1-O2-C3-C4 179° | 11.4

### S[C@H]1C[C@H](C2CC2)CO1

1: H10-S1-C2-C3 179°; C3-C4-C5-C6 85° | 0.0
2: H10-S1-C2-C3 -174°; C3-C4-C5-C6 156° | 0.5
3: H10-S1-C2-C3 -175°; C3-C4-C5-C6 -45° | 5.0
4: H10-S1-C2-C3 -47°; C3-C4-C5-C6 158° | 6.5
5: H10-S1-C2-C3 67°; C3-C4-C5-C6 88° | 7.6

### S[C@H]1C[C@@H](C2CC2)CO1

1: H10-S1-C2-C3 179°; C3-C4-C5-C6 -88° | 0.0
2: H10-S1-C2-C3 -178°; C3-C4-C5-C6 41° | 3.7
3: H10-S1-C2-C3 -179°; C3-C4-C5-C6 -156° | 6.8
4: H10-S1-C2-C3 -49°; C3-C4-C5-C6 -88° | 7.4
5: H10-S1-C2-C3 175°; C3-C4-C5-C6 164° | 11.7

### S[C@H]1C[C@H](Cc2ccccc2)CO1

1: H14-S1-C2-C3 180°; C3-C4-C5-C6 -179°; C4-C5-C6-C7 -76° | 0.0
2: H14-S1-C2-C3 179°; C3-C4-C5-C6 64°; C4-C5-C6-C7 -107° | 1.0
3: H14-S1-C2-C3 -174°; C3-C4-C5-C6 62°; C4-C5-C6-C7 73° | 1.7
4: H14-S1-C2-C3 -176°; C3-C4-C5-C6 -56°; C4-C5-C6-C7 -92° | 6.2